Reaction thermochemistry (calculated, gas phase, 298.15 K, ±0.03 eV):

{"reaction": "NC(=O)C(=CCF)C1CC1 + methane (C) → C=C(C(N)=O)C1CC1 + CCF", "type": "exchange of groups with methane", "heat_of_reaction_ev": 0.147, "delta_g_ev": 0.048}
{"reaction": "NC(=O)C(=CCF)C1CC1 + water (O) → ammonia (N) + O=C(O)C(=CCF)C1CC1", "type": "hydrolysis of the C(=O)-N bond", "heat_of_reaction_ev": 0.104, "delta_g_ev": 0.099}
{"reaction": "NC(=O)C(=CCF)C1CC1 + water (O) → NC(=O)C(C(O)CF)C1CC1", "type": "addition of water to the C=C bond", "heat_of_reaction_ev": -0.481, "delta_g_ev": 0.029}
{"reaction": "NC(=O)C(=CCF)C1CC1 + hydrogen ([H][H]) → CCCC(=CCF)C(N)=O", "type": "opening of the three-membered ring with hydrogen", "heat_of_reaction_ev": -1.504, "delta_g_ev": -1.187}
{"reaction": "NC=C(CO)C1CC1 + 1,3-butadiene (C=CC=C) → NC1CC=CCC1(CO)C1CC1", "type": "Diels-Alder reaction with 1,3-butadiene", "heat_of_reaction_ev": -1.542, "delta_g_ev": -0.824}
{"reaction": "NC=C(CO)C1CC1 + hydrogen chloride (Cl) → NC(Cl)C(CO)C1CC1", "type": "addition of hydrogen chloride to the C=C bond", "heat_of_reaction_ev": -0.646, "delta_g_ev": -0.147}
{"reaction": "NC=C(CO)C1CC1 + methane (C) → ethanol (CCO) + NC=CC1CC1", "type": "exchange of groups with methane", "heat_of_reaction_ev": 0.233, "delta_g_ev": 0.137}
{"reaction": "NC=C(CO)C1CC1 + hydrogen bromide (Br) → NC(Br)C(CO)C1CC1", "type": "addition of hydrogen bromide to the C=C bond", "heat_of_reaction_ev": -0.755, "delta_g_ev": -0.273}
{"reaction": "O=C(O)C(=CF)C1CC1 + hydrogen ([H][H]) → CC(C)C(=CF)C(=O)O", "type": "opening of the three-membered ring with hydrogen", "heat_of_reaction_ev": -1.612, "delta_g_ev": -1.274}
{"reaction": "O=C(O)C(=CF)C1CC1 + hydrogen ([H][H]) → CCCC(=CF)C(=O)O", "type": "opening of the three-membered ring with hydrogen", "heat_of_reaction_ev": -1.616, "delta_g_ev": -1.303}
{"reaction": "O=C(O)C(=CF)C1CC1 + hydrogen chloride (Cl) → O=C(O)C(C(F)Cl)C1CC1", "type": "addition of hydrogen chloride to the C=C bond", "heat_of_reaction_ev": -0.553, "delta_g_ev": -0.108}
{"reaction": "O=C(O)C(=CF)C1CC1 + chlorine (ClCl) → O=C(O)C(=CF)C1(Cl)CC1 + hydrogen chloride (Cl)", "type": "chlorination of a saturated carbon", "heat_of_reaction_ev": -1.154, "delta_g_ev": -1.135}